Calculated vibrations of CCCN(C)/C=C/CCl, C7H14ClN (isolated molecules, harmonic):

Frequencies (harmonic, cm-1): 38, 54, 92, 108, 154, 200, 236, 253, 273, 316, 344, 399, 453, 489, 583, 678, 774, 802, 847, 882, 902, 936, 966, 1038, 1103, 1111, 1119, 1148, 1151, 1186, 1261, 1266, 1282, 1307, 1330, 1378, 1393, 1395, 1426, 1433, 1463, 1488, 1494, 1495, 1497, 1509, 1514, 1528, 1703, 2989, 3029, 3036, 3037, 3069, 3077, 3086, 3091, 3111, 3123, 3128, 3151, 3155, 3197
Zero-point energy: 127.3 kcal/mol
Entropy at 298.15 K (vibrations below 60 cm^-1 counted as 60): 438.2 J/(mol K)
Rotational constants (GHz): 2.154, 0.623, 0.538